Isomers (computed, gas phase, 298.15 K)

**C16H17N7O (±0.3 kcal/mol)**

{"isomer": "Cc1cc(C#N)c([C@H](O)[C@@H]2C[C@H](/C=N\\c3cnncn3)CN2)cn1", "delta_h_relative_to_the_lowest_isomer_listed_kcal_per_mol": 2.3}
{"isomer": "Cc1cc(C#N)c([C@H](O)[C@H]2C[C@@H](/C=N\\c3cnncn3)CN2)cn1", "delta_h_relative_to_the_lowest_isomer_listed_kcal_per_mol": 2.5}
{"isomer": "Cc1cc(C#N)c([C@H](O)[C@H]2C[C@@H](/C=N/c3cnncn3)CN2)cn1", "delta_h_relative_to_the_lowest_isomer_listed_kcal_per_mol": 0.0}

**C13H24 (±0.2 kcal/mol)**

{"isomer": "CC[C@H]1CCCC[C@@H]2[C@H]1CC[C@H]2C", "delta_h_relative_to_the_lowest_isomer_listed_kcal_per_mol": 0.0}
{"isomer": "CC[C@H]1CCCC[C@H]2[C@@H]1CC[C@H]2C", "delta_h_relative_to_the_lowest_isomer_listed_kcal_per_mol": 0.3}
{"isomer": "CC[C@H]1CCCC[C@H]2[C@H]1CC[C@@H]2C", "delta_h_relative_to_the_lowest_isomer_listed_kcal_per_mol": 1.1}
{"isomer": "CC[C@H]1CCCC[C@H]2[C@H]1CC[C@H]2C", "delta_h_relative_to_the_lowest_isomer_listed_kcal_per_mol": 3.2}

**C14H15NO (±0.7 kcal/mol)**

{"isomer": "O[C@H](CCc1cccnc1)c1ccccc1", "delta_h_relative_to_the_lowest_isomer_listed_kcal_per_mol": 0.0}
{"isomer": "C#CC[C@H](/C=C/c1ccc(N)cc1)OC=C", "delta_h_relative_to_the_lowest_isomer_listed_kcal_per_mol": 66.4}

**C14H26O2 (±0.7 kcal/mol)**

{"isomer": "CC(=O)[C@]1(C(C)C)CCC[C@@H](C(C)(C)C)O1", "delta_h_relative_to_the_lowest_isomer_listed_kcal_per_mol": 0.0}
{"isomer": "COC(=O)[C@H](C(C)C)C(C)(C)C1CCCC1", "delta_h_relative_to_the_lowest_isomer_listed_kcal_per_mol": 1.4}

**C9H17NO (±0.2 kcal/mol)**

{"isomer": "C=C[C@H]1CCC[C@@](N)(OC)C1", "delta_h_relative_to_the_lowest_isomer_listed_kcal_per_mol": 0.0}
{"isomer": "C=C[C@H]1CCC[C@](N)(OC)C1", "delta_h_relative_to_the_lowest_isomer_listed_kcal_per_mol": 2.2}

**C9H18N2O2S2 (±0.2 kcal/mol)**

{"isomer": "CS(=O)(=O)[C@H]1NCC[C@H]1S[C@@H]1CCCN1", "delta_h_relative_to_the_lowest_isomer_listed_kcal_per_mol": 3.6}
{"isomer": "CS(=O)(=O)[C@H]1NCC[C@H]1S[C@H]1CCCN1", "delta_h_relative_to_the_lowest_isomer_listed_kcal_per_mol": 2.6}
{"isomer": "CS(=O)(=O)[C@H]1NCC[C@@H]1S[C@@H]1CCCN1", "delta_h_relative_to_the_lowest_isomer_listed_kcal_per_mol": 0.0}
{"isomer": "CS(=O)(=O)[C@H]1NCC[C@@H]1S[C@H]1CCCN1", "delta_h_relative_to_the_lowest_isomer_listed_kcal_per_mol": 0.3}